Reaction thermochemistry, calculated (isolated molecules, 298.15 K, ±3 kJ/mol)

reaction: type; heat of reaction (kJ/mol); ΔG (kJ/mol)
C=CCOC(=O)NCNC(C)=O + hydrogen bromide (Br) = CC(=O)NCNC(=O)OCC(C)Br: addition of hydrogen bromide to the C=C bond; -85; -38
C=CCOC(=O)NCNC(C)=O + water (O) = CC(=O)NCNC(=O)OCCCO: addition of water to the C=C bond; -42; 6
C=CCOC(=O)NCNC(C)=O + water (O) = CC(=O)NCNC(=O)OCC(C)O: addition of water to the C=C bond; -62; -12
C=CCOC(=O)NCNC(C)=O + 1,3-butadiene (C=CC=C) = CC(=O)NCNC(=O)OCC1CC=CCC1: Diels-Alder reaction with 1,3-butadiene; -172; -108
C=CCOC(=O)NCNC(C)=O + water (O) = C=CCOC(=O)NCN + acetic acid (CC(=O)O): hydrolysis of the C(=O)-N bond; 26; 19
C=CCOC(=O)NCNC(C)=O + bromine (BrBr) = CC(=O)NCNC(=O)OCC(Br)CBr: addition of bromine to the C=C bond; -122; -70
C=CCOC(=O)NCNC(C)=O + chlorine (ClCl) = C=CCOC(=O)NC(Cl)NC(C)=O + hydrogen chloride (Cl): chlorination of a saturated carbon; -107; -105
C=CCOC(=O)NCNC(C)=O + chlorine (ClCl) = C=CCOC(=O)NCNC(=O)CCl + hydrogen chloride (Cl): chlorination of a saturated carbon; -110; -104